A molecule relaxed and distorted, computed positions (Å). Atoms in the order of the SMILES, hydrogens last

C/N=N/CCC(=O)O

Relaxed:
{"atoms": ["C", "N", "N", "C", "C", "C", "O", "O", "H", "H", "H", "H", "H", "H", "H", "H"],
 "positions": [[-2.302, -2.237, -0.756], [-1.755, -0.892, -0.595], [-0.524, -0.861, -0.733], [0.025, 0.487, -0.57], [0.987, 0.469, 0.603], [1.754, 1.753, 0.718], [1.708, 2.672, -0.056], [2.535, 1.765, 1.818], [-3.021, -2.205, -1.572], [-1.52, -2.967, -0.957], [-2.844, -2.488, 0.154], [0.569, 0.727, -1.483], [-0.773, 1.215, -0.426], [0.459, 0.298, 1.542], [1.703, -0.347, 0.5], [2.997, 2.613, 1.812]]}

262.9 kJ/mol higher:
{"atoms": ["C", "N", "N", "C", "C", "C", "O", "O", "H", "H", "H", "H", "H", "H", "H", "H"],
 "positions": [[-2.395, -2.244, -0.713], [-1.772, -0.881, -0.608], [-0.691, -0.829, -0.839], [0.064, 0.474, -0.6], [1.064, 0.454, 0.767], [1.749, 1.865, 0.753], [1.722, 2.72, -0.031], [2.572, 1.899, 1.784], [-2.921, -2.193, -1.718], [-1.522, -2.938, -0.972], [-2.806, -2.409, 0.155], [0.632, 0.66, -1.536], [-0.78, 1.241, -0.425], [0.449, 0.386, 1.629], [1.687, -0.398, 0.41], [2.999, 2.662, 1.866]]}